# Enthalpies of isomers of C10H22N2O3, computed (gas phase, 298.15 K, ±0.2 kcal/mol)

isomer: enthalpy above the lowest of these (kcal/mol)
CCO[C@H](C)[C@H]1CN[C@@H](O)O[C@H]1N(C)C: 3.5
CCO[C@H](C)[C@H]1CN[C@H](O)O[C@@H]1N(C)C: 0.7
CCO[C@H](C)[C@H]1CN[C@@H](O)O[C@@H]1N(C)C: 0.2
CCO[C@H](C)[C@@H]1CN[C@H](O)O[C@H]1N(C)C: 0.0